**Calculated tautomeric equilibria (gas phase, 298.15 K, ±1.5 kJ/mol)**

tautomer A: tautomer B, ΔH (A to B) (kJ/mol), ΔG (A to B) (kJ/mol), B at equilibrium (%)
- O=C(CCO)OO: OCC=C(O)OO, 119, 113, <1
- COCOC(=O)COC: COC=C(O)OCOC, 95, 95, <1
- CC(=O)C=CC(N)=O: C=C(O)C=CC(=N)O, 80, 86, <1
- CC(=O)C=CC(N)=O: CC(=O)C=CC(=N)O, 45, 48, <1
- CC(=O)C=CC(N)=O: C=C(O)C=CC(N)=O, 27, 34, <1
- CNC(=O)NCCl: CN=C(O)NCCl, 67, 67, <1
- CNC(=O)NCCl: CNC(O)=NCCl, 57, 59, <1
- CC(Cl)N=O: CC(Cl)=NO, -78, -76, >99